A relaxed molecule: calculated positions (Å); atoms in no particular order

Positions:
H1 -0.410 1.836 0.993
C2 -0.203 2.885 3.597
H3 -0.137 -0.326 3.976
C4 0.954 -2.565 -2.121
C5 -0.028 -0.394 -1.651
C6 -0.187 0.879 0.537
H7 1.568 -3.407 -1.834
C8 0.352 -2.549 -3.364
C9 0.399 1.698 3.531
C10 -0.280 0.766 -0.798
H11 -1.202 0.429 -3.249
C12 -0.318 0.431 3.212
C13 0.763 -1.484 -1.269
H14 -1.269 2.981 3.433
C15 -0.422 -1.484 -3.792
H16 1.262 -1.488 -0.311
H17 -1.392 0.591 3.135
H18 -0.614 1.656 -1.320
F19 0.533 -3.592 -4.191
H20 -0.867 -1.503 -4.775
H21 1.468 1.620 3.688
H22 0.349 3.785 3.823
C23 -0.600 -0.412 -2.930
S24 0.279 -0.352 1.683

Bonds of each atom but hydrogen, with their lengths:
C2: C9 1.333, H14 1.083, H22 1.080
C4: H7 1.081, C8 1.381, C13 1.390
C5: C10 1.462, C13 1.400, C23 1.401
C6: H1 1.083, C10 1.343, S24 1.745
C8: C4 1.381, C15 1.384, F19 1.343
C9: C2 1.333, C12 1.490, H21 1.083
C10: C5 1.462, C6 1.343, H18 1.084
C12: H3 1.091, C9 1.490, H17 1.089, S24 1.819
C13: C4 1.390, C5 1.400, H16 1.080
C15: C8 1.384, H20 1.079, C23 1.387
F19: C8 1.343
C23: C5 1.401, H11 1.082, C15 1.387
S24: C6 1.745, C12 1.819

Double bonds: C2=C9, C6=C10
Aromatic bonds: C4:C8, C4:C13, C5:C13, C5:C23, C8:C15, C15:C23

C6=C10 Z: S24 and C5 on the same side

SMILES: C=CCS/C=C\c1ccc(F)cc1

Atoms in the order of the SMILES: C2, C9, C12, S24, C6, C10, C5, C13, C4, C8, F19, C15, C23